## Computed enthalpies of isomers of C7H12FNO (isolated molecules, 298.15 K, from a machine-learned potential, ±0.8 kJ/mol)

isomer             relative enthalpy (kJ/mol)
CO/C(CC1CC1)=N/CF  0.0
CO/C(CC1CC1)=N\CF  16.5